Computed acidities (gas phase, 298.15 K, ±0.5 kcal/mol)

CC(=O)CC(O)C(O)C=O:

{"ion_formed": "CC(=O)CC(O)C([O-])C=O", "atom": "O", "deprotonation_enthalpy_kcal_per_mol": 348.5}
{"ion_formed": "CC(=O)CC([O-])C(O)C=O", "atom": "O", "deprotonation_enthalpy_kcal_per_mol": 348.6}
{"ion_formed": "CC(=O)[CH-]C(O)C(O)C=O", "atom": "C", "deprotonation_enthalpy_kcal_per_mol": 348.6}
{"ion_formed": "CC(=O)CC(O)[C-](O)C=O", "atom": "C", "deprotonation_enthalpy_kcal_per_mol": 348.9}
{"ion_formed": "[CH2-]C(=O)CC(O)C(O)C=O", "atom": "C", "deprotonation_enthalpy_kcal_per_mol": 349.6}

Oc1csc(F)n1:

{"ion_formed": "[O-]c1csc(F)n1", "atom": "O", "deprotonation_enthalpy_kcal_per_mol": 341.1}

NCNS(=O)(=O)CC(F)(F)F:

{"ion_formed": "NC[N-]S(=O)(=O)CC(F)(F)F", "atom": "N", "deprotonation_enthalpy_kcal_per_mol": 335.0}
{"ion_formed": "NCNS(=O)(=O)[CH-]C(F)(F)F", "atom": "C", "deprotonation_enthalpy_kcal_per_mol": 344.5}

CC(=O)C(=NO)NCc1ccon1:

{"ion_formed": "CC(=O)C(=N[O-])NCc1ccon1", "atom": "O", "deprotonation_enthalpy_kcal_per_mol": 340.2}
{"ion_formed": "[CH2-]C(=O)C(=NO)NCc1ccon1", "atom": "C", "deprotonation_enthalpy_kcal_per_mol": 352.2}
{"ion_formed": "CC(=O)C(=NO)[N-]Cc1ccon1", "atom": "N", "deprotonation_enthalpy_kcal_per_mol": 353.4}

NCCS(=O)(=O)NCBr:

{"ion_formed": "NC[CH-]S(=O)(=O)NCBr", "atom": "C", "deprotonation_enthalpy_kcal_per_mol": 363.0}